**Tautomeric equilibria (calculated, gas phase, 298.15 K, machine-learned potential, ±2 kJ/mol)**

tautomer A: tautomer B; ΔH (A to B) (kJ/mol); ΔG (A to B) (kJ/mol); B at equilibrium (%)
NC(=O)c1cccc(C(=O)CCO)c1: N=C(O)c1cccc(C(O)=CCO)c1; 92.9; 94.8; <1
NC(=O)c1cccc(C(=O)CCO)c1: N=C(O)c1cccc(C(=O)CCO)c1; 49.3; 50.8; <1
NC(=O)c1cccc(C(=O)CCO)c1: NC(=O)c1cccc(C(O)=CCO)c1; 46.7; 45.5; <1
NC(=O)c1cccc(C(=O)CCl)c1: N=C(O)c1cccc(C(O)=CCl)c1; 74.3; 76.1; <1
NC(=O)c1cccc(C(=O)CCl)c1: NC(=O)c1cccc(C(O)=CCl)c1; 26.1; 27.0; <1
NC(=O)c1cccc(C(=O)CCl)c1: N=C(O)c1cccc(C(=O)CCl)c1; 49.1; 50.2; <1
NC(=O)c1cccc(C(=O)CF)c1: N=C(O)c1cccc(C(=O)CF)c1; 49.0; 50.1; <1
NC(=O)c1cccc(C(=O)CF)c1: NC(=O)c1cccc(C(O)=CF)c1; 33.6; 34.9; <1
NC(=O)c1cccc(C(=O)CF)c1: N=C(O)c1cccc(C(O)=CF)c1; 81.8; 84.6; <1